Electron affinities of radicals, computed (isolated molecules, 298.15 K, from a machine-learned potential, ±1.8 kJ/mol):

{"radical": "NC[CH]C(N)=O", "anion": "NC[CH-]C(N)=O", "electron_affinity_kj_per_mol": 157.3}
{"radical": "[NH]C(=O)CCN", "anion": "[NH-]C(=O)CCN", "electron_affinity_kj_per_mol": 287.5}